Conformers, calculated (isolated molecules, atoms numbered as in the SMILES, hydrogens last, from a machine-learned potential, ±0.1 kcal/mol):

N#C[C@@H](CN)C1CCC1:

conformer,shape,relative energy (kcal/mol)
1,C2-C3-C4-N5 -57°; C3-C4-N5-H13 -59°; C2-C3-C6-C7 -55°,0.00
2,C2-C3-C4-N5 61°; C3-C4-N5-H13 171°; C2-C3-C6-C7 67°,0.31
3,C2-C3-C4-N5 59°; C3-C4-N5-H13 60°; C2-C3-C6-C7 172°,0.41
4,C2-C3-C4-N5 -175°; C3-C4-N5-H13 59°; C2-C3-C6-C7 -56°,1.01
5,C2-C3-C4-N5 -63°; C3-C4-N5-H13 68°; C2-C3-C6-C7 161°,1.04

CN(CC1CC1)C(=O)CF:

conformer,shape,relative energy (kcal/mol)
1,C1-N2-C3-C4 79°; N2-C3-C4-C5 80°; C1-N2-C7-O8 -173°; N2-C7-C9-F10 46°,0.00
2,C1-N2-C3-C4 73°; N2-C3-C4-C5 -87°; C1-N2-C7-O8 6°; N2-C7-C9-F10 50°,0.05
3,C1-N2-C3-C4 73°; N2-C3-C4-C5 149°; C1-N2-C7-O8 -178°; N2-C7-C9-F10 -53°,0.11
4,C1-N2-C3-C4 86°; N2-C3-C4-C5 -158°; C1-N2-C7-O8 -169°; N2-C7-C9-F10 46°,0.32
5,C1-N2-C3-C4 59°; N2-C3-C4-C5 75°; C1-N2-C7-O8 2°; N2-C7-C9-F10 56°,0.61

Cc1n[nH]c(NB(O)O)c1S:

conformer,shape,relative energy (kcal/mol)
1,N4-C5-N6-B7 0°; C5-N6-B7-O8 1°; N6-B7-O8-H17 180°; N6-B7-O9-H18 1°; C5-C10-S11-H19 94°; hydrogen bond N4-H···O8 2.15 Å,0.00
2,N4-C5-N6-B7 0°; C5-N6-B7-O8 0°; N6-B7-O8-H17 180°; N6-B7-O9-H18 180°; C5-C10-S11-H19 95°; hydrogen bond N4-H···O8 2.17 Å,1.65

CNC[P@@](C)c1cccc(Br)c1:

conformer,shape,relative energy (kcal/mol)
1,C1-N2-C3-P4 -180°; N2-C3-P4-C5 -52°; C3-P4-C6-C7 -104°,0.00
2,C1-N2-C3-P4 -172°; N2-C3-P4-C5 175°; C3-P4-C6-C7 28°,0.84
3,C1-N2-C3-P4 178°; N2-C3-P4-C5 76°; C3-P4-C6-C7 70°,0.89
4,C1-N2-C3-P4 180°; N2-C3-P4-C5 75°; C3-P4-C6-C7 -111°,0.98
5,C1-N2-C3-P4 80°; N2-C3-P4-C5 76°; C3-P4-C6-C7 74°,1.29